Tautomers, calculated (gas phase, 298.15 K, from a machine-learned potential, ±0.8 kcal/mol)

| tautomer A | tautomer B | ΔH (A to B) (kcal/mol) | ΔG (A to B) (kcal/mol) |
| --- | --- | --- | --- |
| C=CC(OC(=O)CCc1ccccc1)C1CCC1 | C=CC(OC(O)=CCc1ccccc1)C1CCC1 | 27.0 | 26.1 |